Isomers of C13H21ClN4O2Si (computed, gas phase, 298.15 K, machine-learned potential, ±0.013 eV)

isomer	relative enthalpy (eV)
C[Si](C)(C)[C@]1(NC(=O)Nc2ccc(Cl)nc2)CCO[C@@H]1N	0.157
C[Si](C)(C)[C@]1(NC(=O)Nc2ccc(Cl)nc2)CCO[C@H]1N	0.000